**Computed geometry and vibrations of C#C[C@@H](C=O)/C=C\c1ccco1, C10H8O2 (gas phase, Å, at the energy minimum)**

Harmonic vibrations (cm^-1): 38, 76, 98, 105, 141, 182, 197, 258, 307, 430, 463, 512, 517, 604, 608, 656, 659, 665, 732, 756, 778, 852, 900, 901, 942, 952, 986, 1028, 1053, 1060, 1085, 1118, 1171, 1220, 1235, 1246, 1294, 1309, 1403, 1412, 1445, 1531, 1615, 1684, 1776, 2176, 2959, 3075, 3174, 3194, 3258, 3268, 3291, 3462
Zero-point energy: 393.9 kJ/mol
Entropy at 298.15 K (vibrations below 60 cm^-1 counted as 60): 437.9 J/(mol K)
Rotational constants (GHz): 1.904, 0.534, 0.466

20
C#C[C@@H](C=O)/C=C\c1ccco1 C10H8O2
C 0.60 3.00 -2.79
C 0.31 2.24 -1.91
C -0.09 1.33 -0.83
C -1.15 2.03 0.02
O -1.07 2.15 1.21
C -0.67 0.05 -1.39
C -0.59 -1.15 -0.80
C 0.03 -1.47 0.47
C 0.35 -0.79 1.61
C 0.93 -1.74 2.50
C 0.91 -2.93 1.84
O 0.36 -2.79 0.61
H 0.87 3.67 -3.57
H 0.76 1.11 -0.18
H -2.02 2.41 -0.55
H -1.18 0.13 -2.34
H -1.01 -2.00 -1.32
H 0.15 0.25 1.81
H 1.30 -1.57 3.49
H 1.23 -3.92 2.11